Enthalpies of isomers of C16H16, computed (isolated molecules, 298.15 K, machine-learned potential, ±0.7 kcal/mol):

isomer: enthalpy above the lowest of these (kcal/mol)
C/C(=C/c1ccccc1)c1ccc(C)cc1: 0.0
C/C=C/c1cccc(Cc2ccccc2)c1: 2.3
C=Cc1cccc(CCc2ccccc2)c1: 3.0
Cc1ccc(-c2ccc(C3CC3)cc2)cc1: 7.9
c1ccc(Cc2ccccc2C2CC2)cc1: 12.0
C#CC/C=C/C=C/C=C/Cc1ccccc1: 67.2